Conformers, computed (isolated molecules, atoms numbered as in the SMILES, hydrogens last, from a machine-learned potential, ±0.1 kcal/mol)

C#C/C=C/C=C\c1ccncc1:

conformer: shape, relative energy (kcal/mol)
1: C3-C4-C5-C6 -175°; C5-C6-C7-C8 -142°, 0.00
2: C3-C4-C5-C6 39°; C5-C6-C7-C8 -141°, 4.10
3: C3-C4-C5-C6 -39°; C5-C6-C7-C8 -45°, 4.10

C#C/C=C\C=C/c1ccncc1:

1: C3-C4-C5-C6 174°; C5-C6-C7-C8 -39°, 0.00
2: C3-C4-C5-C6 48°; C5-C6-C7-C8 -145°, 4.15

C#CC/C=C\C=C:

1: C2-C3-C4-C5 -125°; C4-C5-C6-C7 -180°, 0.00
2: C2-C3-C4-C5 -101°; C4-C5-C6-C7 40°, 2.15
3: C2-C3-C4-C5 141°; C4-C5-C6-C7 40°, 2.51

C#CC/C=C/C=C/C#CC:

1: C2-C3-C4-C5 0°; C4-C5-C6-C7 180°, 0.00
2: C2-C3-C4-C5 -122°; C4-C5-C6-C7 -179°, 0.65
3: C2-C3-C4-C5 -1°; C4-C5-C6-C7 -33°, 3.21
4: C2-C3-C4-C5 -124°; C4-C5-C6-C7 32°, 3.80